## Electron affinities of radicals (calculated, isolated molecules, 298.15 K, ±2 kJ/mol)

radical: anion | electron affinity (kJ/mol)
c1cc2c(cn1)CC[N]2: c1cc2c(cn1)CC[N-]2 | 187.3